Computed geometry (isolated molecules, Å, at the energy minimum):

43
C13H25NO3Si
O -1.3083 -2.6300 -4.8144
C -0.7229 -0.7139 -1.7934
C 2.5208 3.2397 0.0914
C 0.4917 0.9374 0.1928
H 0.9645 -2.1404 -0.0414
H -0.2958 3.7534 1.6977
C -1.2439 -0.6715 0.7598
H 0.3311 -4.1493 1.2429
H -0.6311 -2.9933 -5.3887
H -2.3935 -1.5105 -3.0622
C 0.3900 3.1549 2.2989
H -2.0089 -1.9964 -0.6629
H 0.3559 -0.6953 -1.9526
Si 1.5326 2.1347 1.2326
H 0.0875 2.3583 -1.3163
H -1.2050 2.2075 -0.1501
H 1.1846 0.3354 -0.4117
N -0.5492 -1.9908 -3.8187
H 0.0930 -3.2500 -1.1050
H 3.3728 0.5402 1.6731
H -1.6183 -1.0240 2.8416
H 0.9561 3.8381 2.9337
O -0.5843 -2.5903 2.1220
H -2.5450 -2.0678 1.7362
H 3.2514 1.7244 2.9743
H -2.1058 -0.0068 0.6175
C 2.6713 1.1052 2.2888
H -2.3164 0.6903 -1.4889
C -1.0369 -1.5082 -0.5055
C -0.4230 -3.4110 0.9798
C -0.4924 1.6307 -0.7440
H 2.0910 0.3918 2.8740
C -1.5680 -1.6001 1.9202
H -1.1914 1.1500 -2.7414
C -0.0079 -2.5991 -0.2339
C -1.2535 0.7200 -1.7410
H 1.8819 3.9168 -0.4770
H -0.2025 2.5059 2.9443
C -1.3104 -1.4401 -2.9601
H 3.1074 2.6543 -0.6188
H 3.2180 3.8511 0.6669
H -1.3645 -3.9382 0.7693
O -0.1225 0.0868 1.1703
SMILES: C[Si](C)(C)[C@@H]1CC[C@H](/C=N/O)[C@H]2CCOC[C@H]2O1

53
C15H30N2O4SSi
H 1.3082 2.1529 1.4929
H -1.8388 0.3123 1.2166
H -3.3607 0.0368 -0.6756
H 0.4138 -1.8712 -2.0667
Si 0.3804 0.3375 2.9182
H -0.4268 -2.1167 0.0699
H -4.8593 0.7249 -3.5140
O -2.1881 2.4042 -0.3567
H -2.6137 -1.4963 -1.0998
H 3.0304 -3.1667 -2.2872
H -2.0867 0.3580 3.4024
C 2.0654 -1.1379 1.2418
O 3.5381 -0.2428 -3.4760
H 0.5423 0.6865 -0.4292
H -2.2927 3.4458 -3.0367
H 2.8850 -0.3389 -1.1931
H 2.7772 0.4247 3.6293
H 1.6912 0.9172 4.9255
H 0.4657 2.7943 2.8970
H 1.7735 -2.9127 0.0154
H -0.4520 2.2310 1.5041
N 3.5966 -1.6466 -3.4140
C -0.3793 -1.0846 0.4413
C 3.0171 -2.0845 -2.3646
H 2.6289 -1.4892 2.1066
C -2.5004 2.3787 -2.9410
H 1.0177 -0.3323 -2.6748
H 4.0289 -0.0571 -4.2792
H 0.3602 -1.9734 2.2204
C 0.4238 2.0270 2.1208
C 1.8230 0.2050 4.1087
H -1.3046 -0.1349 -2.5112
C -1.8196 -0.6624 0.7278
H -1.1265 0.8198 4.8032
C 2.3378 -1.2792 -1.2967
H 2.4498 -0.1332 1.0306
C 0.0330 -0.2182 -0.7689
O -0.1776 2.5029 -1.8270
C 0.5787 -1.0625 1.6457
H 1.8897 -0.7919 4.5489
H -2.3540 -1.3705 1.3611
H -2.1313 1.8575 -3.8205
N -3.9162 2.1974 -2.7936
H -1.2503 -0.8750 4.3455
C 2.4092 -2.0219 0.0394
O -4.1927 0.7877 -2.8262
C -2.4265 -0.5152 -0.6590
C -1.3085 0.1632 -1.4617
C -1.1719 0.1398 3.9502
H 3.4345 -2.3794 0.1601
S -1.4691 1.9491 -1.5215
H -4.1752 2.4850 -1.8528
C 0.9221 -0.9438 -1.7757
SMILES: C[Si](C)(C)[C@@H]1CC[C@@H](/C=N\O)C[C@@H]2[C@@H]1CC[C@H]2S(=O)(=O)CNO

53
C15H30N2O4SSi
H 0.3538 0.2083 2.3884
H 0.5862 3.0189 3.3269
H -3.1427 -3.0372 2.0668
C -0.8764 1.2163 0.9344
H 1.6416 3.2389 1.9338
C -2.1754 -3.0233 1.5656
H -1.7353 -5.9481 1.6407
C -1.5474 -0.8081 2.4092
C -0.7015 0.4568 2.2607
H -2.5700 -0.5320 2.6800
H -0.9438 1.1035 3.1090
H 1.4691 -3.9981 -3.7842
H -2.3103 4.6612 2.3548
H 2.2128 -1.5617 -5.0016
C 0.6767 3.5140 2.3590
H 3.8942 -2.9042 -3.6465
C 2.4040 -1.5709 -3.9255
H -0.9612 -0.8308 -1.3209
H -1.9131 1.0781 0.5952
C -2.3439 3.6082 2.0710
H 3.0741 -0.7566 -3.6503
C 2.1403 0.2085 -1.2103
C -1.6006 -1.7002 1.1584
H -0.5925 5.0736 -0.2230
H -0.2027 -2.7796 -0.0621
C -0.2634 -1.8081 0.4279
O 0.3046 -0.0309 -3.7085
H -1.3931 3.7539 -1.0732
H 0.6909 4.5903 2.5420
O -2.2883 -5.1996 1.8734
Si -0.7564 3.0826 1.2323
N 2.9098 -2.8311 -3.4243
H 3.1788 -0.0919 -1.0809
H -2.3227 -1.2559 0.4638
O 0.0472 -2.4614 -3.2524
C -0.0978 -0.7415 -0.6562
C 0.0391 0.7298 -0.1998
H 1.6813 -1.9365 -1.1296
H 1.8688 0.3934 0.9298
H -3.2003 3.4686 1.4092
C -0.5773 3.9952 -0.3897
C 1.5449 0.8970 0.0165
O 2.3359 -3.8910 -4.1960
H 1.8514 1.9397 0.0874
N -1.5502 -4.1133 1.3719
H 2.0811 0.8885 -2.0624
S 0.8218 -1.2501 -3.1531
H -2.5271 3.0290 2.9779
H 0.3592 3.7521 -0.8937
C 1.2180 -1.0005 -1.4409
H -1.1535 -1.3947 3.2435
H 0.5649 -1.7744 1.1422
H -0.2035 1.3250 -1.0870
SMILES: C[Si](C)(C)[C@@H]1CC[C@H](/C=N/O)C[C@H]2[C@@H]1CC[C@@H]2S(=O)(=O)CNO

55
C20H32O2Si
C 1.8670 -4.3078 -0.9922
H -2.2049 -0.8238 0.2716
C -1.0119 2.1546 1.5590
C -0.4598 -0.1094 -0.7459
H -0.3377 -5.8720 0.7924
H -0.6583 2.4516 2.5495
H -1.6812 -0.3162 -2.5281
H -1.4574 4.2998 -1.8985
O -2.2946 2.0813 -2.4825
H 0.8036 0.3556 1.8525
C -0.4071 4.0500 -1.9374
H 0.3620 0.5414 -0.4323
C -1.6681 0.1231 0.1730
H -2.5104 2.8779 0.1776
H -2.5336 4.9472 1.1506
C 0.6853 -1.9848 0.6485
C 1.9143 4.6687 -1.8067
C -1.1439 1.7141 -2.3286
C -0.0786 -1.5985 1.9279
H -1.2483 -4.5512 0.0662
C 1.3036 2.3755 -2.2168
H 1.8222 -3.9986 3.0023
H -0.8427 -2.2041 -0.8810
H 0.0296 -0.0079 -2.8544
C 0.0211 -1.5616 -0.6699
C 2.2813 3.3485 -2.0438
H 1.6575 -1.4742 0.7009
C -1.3126 0.6553 1.5640
H 1.6013 1.3517 -2.3937
C 2.2405 -4.2504 2.0272
C -0.5243 -4.7981 0.8446
H -0.9878 -4.5891 1.8097
H -0.1981 2.3729 0.8606
H 2.6753 5.4225 -1.6617
H -2.3747 0.8065 -0.2994
H 3.1838 -3.7125 1.9183
H -2.1897 0.4933 2.2006
C -0.0487 2.7205 -2.1679
H 0.7353 -1.7381 -1.4798
C 0.5681 5.0180 -1.7514
H 2.1616 -5.3585 -0.9831
H 3.3262 3.0762 -2.0891
Si 1.0660 -3.8352 0.6315
H -0.1661 0.0885 3.2768
H 2.7644 -3.7144 -1.1775
C -0.8073 0.2481 -2.2016
H -1.0916 -2.0118 1.9039
H 0.4174 -2.0769 2.7764
H 1.1892 -4.1612 -1.8340
H 0.2819 6.0415 -1.5565
O -1.8079 4.3820 1.4193
C -2.1996 3.0273 1.2148
C -0.1333 -0.0911 2.1999
H 2.4666 -5.3182 2.0317
H -3.0450 2.7721 1.8628
SMILES: C[Si](C)(C)[C@@H]1CC[C@@H](CCO)C[C@H](CC(=O)c2ccccc2)C1

55
C20H32O2Si
C 0.7360 -3.2980 -0.0884
C 2.1208 -1.5743 -1.3322
H -3.4953 1.4703 0.2385
C 1.5947 -4.3263 1.9126
H -1.9811 -2.3082 -1.9991
H 1.7233 0.8623 2.6221
H 3.5476 -3.6816 2.5311
H -3.2668 0.7019 -2.1138
C -2.5292 0.4262 -1.3567
C 0.7648 0.8542 -0.5356
H -0.9128 1.2557 -2.5222
C 1.2331 1.8032 2.8788
H 1.3891 0.3685 0.2240
H -0.3196 -4.7765 1.0519
H 3.8219 -2.1133 0.6183
H 3.2885 3.8597 1.3343
O -3.7901 -1.7306 -2.8311
C -1.3934 1.5343 0.7119
H -2.5392 2.5041 -0.8010
H 1.4661 1.2916 -1.2526
H 0.0077 5.1345 1.0126
C 0.1608 4.4855 1.8766
Si 1.0076 2.8938 1.3745
H -4.0404 -0.7455 -0.3935
H -1.2786 0.5512 1.1786
H -1.3506 -0.3787 -2.9463
H 0.7685 5.0337 2.5985
C 0.9204 -1.0878 -2.1098
C -3.0061 -2.0704 -1.6942
H -3.8333 -2.4918 -3.4108
H -0.4440 -0.9046 -0.4775
H 1.4738 -5.0144 2.7374
H -1.6807 2.2091 1.5237
H -3.4182 -2.9502 -1.1917
C -2.5443 1.5325 -0.2987
H -0.0563 -3.2000 -0.8173
C 1.9056 -2.5468 -0.2137
C -3.0166 -0.8926 -0.7447
C 2.6738 3.2980 0.6291
H -2.4234 -1.1608 0.1334
H 0.2745 1.5642 3.3420
O 3.2363 -1.1522 -1.5680
H 2.5609 3.9073 -0.2696
H 1.8487 2.3019 3.6293
C 0.5846 -4.1906 0.9674
H -0.8124 4.3052 2.3351
H 1.2994 -0.4862 -2.9363
C -1.1913 0.2874 -2.0952
H 3.2222 2.3966 0.3524
C -0.0519 1.9861 0.1069
H 0.3801 -1.9394 -2.5314
H -0.2849 2.7214 -0.6738
C -0.0332 -0.2459 -1.2451
C 2.7628 -3.5767 1.7955
C 2.9200 -2.6973 0.7342
SMILES: C[Si](C)(C)[C@@H]1CC[C@H](CCO)C[C@@H](CC(=O)c2ccccc2)C1

38
C11H22F3NSi
C -1.5967 0.8888 -3.1885
H -0.7430 -1.0862 -0.8312
C 2.4676 -1.1266 2.4592
H -0.1788 -0.9351 2.9078
H -1.0750 0.8474 1.5012
H 2.7152 0.3142 0.0452
H 0.7072 1.5285 -0.2273
H -2.3785 1.3757 -3.7736
H -1.1337 3.1772 -0.8953
C 0.0335 -0.9584 1.8360
C 1.4347 -0.3926 1.6109
H -3.6719 -0.9544 -1.4223
H -2.3395 2.7151 0.3063
H -0.0044 -2.0046 1.5290
C 1.7902 -0.2630 0.1184
H 4.2846 -0.8679 1.5540
C -3.6925 0.0930 -1.1171
Si -2.0252 0.9008 -1.3684
F 2.2891 -1.3803 -1.9027
H -1.4894 -0.1312 -3.5614
H -2.8455 3.2337 -1.2982
F 3.2902 -2.0808 -0.1383
H -4.4588 0.5956 -1.7094
C 2.1285 -1.5631 -0.5838
F 1.2093 -2.5280 -0.4406
N 3.7880 -0.5052 2.3560
C -1.0286 -0.1639 1.0814
C -2.0878 2.6672 -0.7541
H 1.4331 0.6429 1.9687
H 0.9322 0.5739 -1.6789
H -0.6619 1.4148 -3.3862
H 2.4689 -2.1925 2.2078
H -2.0093 -0.6155 1.2427
C -0.7200 -0.0706 -0.4170
H -4.0056 0.1304 -0.0730
C 0.6851 0.5074 -0.6196
H 2.1421 -1.0489 3.4973
H 4.3462 -0.7380 3.1649
SMILES: C[Si](C)(C)[C@@H]1CC[C@@H](CN)[C@@H](C(F)(F)F)C1